## Geometry and vibrations, calculated (isolated molecules, Å, at the energy minimum)

### CSc1ccccc1C1CC1, C10H12S

23
CSc1ccccc1C1CC1
C 0.7115 2.2343 1.7711
S -1.0244 1.7860 1.5421
C -0.9164 0.9761 -0.0333
C -1.4586 1.6366 -1.1380
C -1.4117 1.0670 -2.4024
C -0.8020 -0.1711 -2.5679
C -0.2679 -0.8341 -1.4719
C -0.3250 -0.2908 -0.1850
C 0.2289 -1.0253 0.9789
C 1.5857 -1.6863 0.8805
C 0.3503 -2.5267 0.9661
H 1.3387 1.3471 1.8233
H 0.7735 2.7773 2.7117
H 1.0445 2.8771 0.9604
H -1.9125 2.6064 -0.9894
H -1.8367 1.5880 -3.2481
H -0.7467 -0.6244 -3.5475
H 0.1965 -1.7999 -1.6215
H -0.0201 -0.5892 1.9344
H 2.2366 -1.6382 1.7403
H 2.0813 -1.6206 -0.0774
H 0.0268 -3.0501 0.0795
H 0.1476 -3.0391 1.8938

Harmonic vibrations (cm^-1): 41, 91, 103, 158, 163, 188, 260, 265, 359, 403, 441, 483, 557, 569, 683, 727, 746, 767, 769, 803, 839, 882, 923, 930, 968, 979, 995, 999, 1048, 1051, 1075, 1076, 1083, 1146, 1152, 1178, 1205, 1209, 1241, 1296, 1315, 1354, 1405, 1472, 1474, 1477, 1493, 1502, 1526, 1611, 1640, 3045, 3138, 3140, 3145, 3151, 3175, 3187, 3192, 3197, 3208, 3228, 3244
Zero-point energy: 5.218 eV
Entropy at 298.15 K (vibrations below 60 cm^-1 counted as 60): 426.4 J/(mol K)
Rotational constants (GHz): 1.071, 1.013, 0.582

### CSc1ccccc1CN, C8H11NS

21
CSc1ccccc1CN
C 2.1909 1.5692 -1.0748
S 2.0808 -0.1577 -0.5525
C 0.6016 -0.0776 0.4291
C 0.7253 0.1514 1.7987
C -0.4009 0.2062 2.6118
C -1.6593 0.0294 2.0516
C -1.7823 -0.2013 0.6857
C -0.6652 -0.2625 -0.1466
C -0.8432 -0.5613 -1.6167
N -0.4750 -1.9145 -2.0275
H 2.2694 2.2206 -0.2085
H 3.0923 1.6565 -1.6771
H 1.3286 1.8495 -1.6751
H 1.7133 0.2822 2.2181
H -0.2930 0.3822 3.6725
H -2.5422 0.0692 2.6737
H -2.7649 -0.3384 0.2521
H -1.8885 -0.3981 -1.8793
H -0.2518 0.1319 -2.2137
H 0.5172 -2.0457 -1.8750
H -0.9531 -2.5914 -1.4466

Harmonic vibrations (cm^-1): 49, 90, 104, 141, 165, 227, 264, 308, 339, 375, 439, 494, 528, 600, 686, 728, 755, 769, 813, 878, 894, 923, 970, 976, 994, 1003, 1055, 1081, 1104, 1136, 1173, 1176, 1226, 1295, 1317, 1353, 1375, 1395, 1472, 1475, 1487, 1492, 1506, 1615, 1636, 1659, 3047, 3056, 3102, 3140, 3148, 3170, 3185, 3195, 3208, 3493, 3579
Zero-point energy: 4.765 eV
Entropy at 298.15 K (vibrations below 60 cm^-1 counted as 60): 419.5 J/(mol K)
Rotational constants (GHz): 1.464, 1.051, 0.707

### CSc1ccccc1CO, C8H10OS

20
CSc1ccccc1CO
C 2.3405 -1.9535 -0.3368
S 1.9703 -0.2748 0.1802
C 0.2051 -0.2297 0.1407
C -0.5825 -1.3673 -0.0183
C -1.9707 -1.2617 -0.0258
C -2.5800 -0.0251 0.1255
C -1.7891 1.1093 0.2793
C -0.4020 1.0300 0.2884
C 0.4292 2.2790 0.4184
O 1.0383 2.6684 -0.8048
H 3.4237 -2.0019 -0.4140
H 1.9005 -2.1684 -1.3077
H 2.0061 -2.6781 0.4010
H -0.1289 -2.3400 -0.1323
H -2.5691 -2.1534 -0.1482
H -3.6569 0.0591 0.1195
H -2.2531 2.0811 0.3873
H 1.1852 2.1515 1.1999
H -0.2107 3.1090 0.7089
H 1.6439 1.9663 -1.0613

Harmonic vibrations (cm^-1): 49, 102, 122, 181, 207, 252, 274, 338, 381, 408, 430, 466, 530, 612, 688, 745, 753, 761, 834, 878, 954, 973, 976, 992, 995, 1055, 1063, 1095, 1149, 1179, 1206, 1232, 1301, 1334, 1359, 1376, 1431, 1476, 1481, 1492, 1507, 1515, 1619, 1640, 3012, 3050, 3112, 3143, 3151, 3177, 3189, 3206, 3216, 3791
Zero-point energy: 4.430 eV
Entropy at 298.15 K (vibrations below 60 cm^-1 counted as 60): 410.2 J/(mol K)
Rotational constants (GHz): 1.425, 1.120, 0.661

### CSc1ccccc1N(C)C, C9H13NS

24
CSc1ccccc1N(C)C
C -3.0413 -0.3937 1.7010
S -1.5783 -1.1333 0.9648
C -0.6515 0.2885 0.4982
C -1.0375 1.5974 0.7759
C -0.2050 2.6657 0.4507
C 1.0190 2.4336 -0.1560
C 1.4006 1.1290 -0.4601
C 0.5765 0.0512 -0.1518
N 0.9255 -1.2951 -0.4380
C 2.3486 -1.5719 -0.4690
C 0.2749 -1.8066 -1.6401
H -2.7929 0.1953 2.5813
H -3.5865 0.2146 0.9827
H -3.6664 -1.2311 2.0021
H -1.9755 1.7962 1.2711
H -0.5161 3.6732 0.6878
H 1.6742 3.2573 -0.4010
H 2.3499 0.9505 -0.9445
H 2.8520 -1.1550 -1.3523
H 2.8213 -1.1737 0.4259
H 2.4882 -2.6516 -0.4870
H 0.4129 -2.8861 -1.6866
H -0.7907 -1.5969 -1.6064
H 0.6982 -1.3575 -2.5489

Harmonic vibrations (cm^-1): 69, 78, 116, 151, 189, 232, 256, 268, 292, 307, 343, 368, 430, 463, 510, 558, 577, 683, 744, 749, 770, 777, 867, 945, 968, 973, 986, 989, 1065, 1076, 1092, 1121, 1151, 1179, 1185, 1190, 1229, 1298, 1316, 1354, 1357, 1443, 1467, 1478, 1478, 1489, 1493, 1502, 1503, 1517, 1530, 1618, 1630, 2961, 2966, 3043, 3080, 3083, 3132, 3133, 3141, 3144, 3184, 3196, 3207, 3217
Zero-point energy: 5.512 eV
Entropy at 298.15 K (vibrations below 60 cm^-1 counted as 60): 436.5 J/(mol K)
Rotational constants (GHz): 1.162, 0.954, 0.569

### CSc1ccccc1NC(C)=O, C9H11NOS

23
CSc1ccccc1NC(C)=O
C 2.6714 0.8189 -0.8134
S 2.0004 1.0698 0.8494
C 0.2920 1.2943 0.4368
C -0.2238 2.5839 0.3468
C -1.5566 2.7924 0.0168
C -2.3740 1.6959 -0.2255
C -1.8848 0.3987 -0.1314
C -0.5474 0.1856 0.2093
N 0.0118 -1.0880 0.3517
C -0.5578 -2.3096 0.1035
C 0.3229 -3.4783 0.4765
O -1.6725 -2.4638 -0.3548
H 2.5237 1.7132 -1.4125
H 3.7357 0.6257 -0.7003
H 2.1967 -0.0331 -1.2949
H 0.4361 3.4186 0.5367
H -1.9476 3.7970 -0.0532
H -3.4118 1.8429 -0.4888
H -2.5201 -0.4502 -0.3172
H 0.9449 -1.0795 0.7374
H 0.1667 -4.2728 -0.2465
H 0.0152 -3.8438 1.4554
H 1.3785 -3.2177 0.5181

Harmonic vibrations (cm^-1): 38, 52, 71, 79, 112, 152, 176, 214, 253, 306, 337, 399, 448, 470, 546, 550, 594, 661, 691, 714, 733, 744, 773, 854, 896, 971, 975, 980, 995, 1007, 1022, 1057, 1058, 1084, 1151, 1177, 1250, 1263, 1304, 1335, 1354, 1406, 1466, 1473, 1480, 1490, 1492, 1498, 1564, 1629, 1638, 1760, 3047, 3054, 3131, 3141, 3150, 3161, 3188, 3197, 3210, 3252, 3551
Zero-point energy: 5.010 eV
Entropy at 298.15 K (vibrations below 60 cm^-1 counted as 60): 466.9 J/(mol K)
Rotational constants (GHz): 1.018, 0.701, 0.445

### CSc1ccccc1S(C)(=O)=O, C8H10O2S2

22
CSc1ccccc1S(C)(=O)=O
C 0.1673 -0.7440 3.1071
S -0.1007 0.6073 1.9495
C 0.5002 -0.0852 0.4442
C 1.3056 -1.2277 0.4254
C 1.7867 -1.7483 -0.7698
C 1.4800 -1.1462 -1.9824
C 0.6750 -0.0156 -1.9878
C 0.1883 0.5075 -0.7941
S -0.8333 1.9487 -0.9250
C -2.4562 1.3393 -0.5909
O -0.4723 2.8573 0.1231
O -0.8050 2.3790 -2.2921
H -0.2827 -1.6687 2.7535
H -0.3325 -0.4299 4.0204
H 1.2228 -0.8915 3.3219
H 1.5764 -1.7130 1.3498
H 2.4121 -2.6297 -0.7439
H 1.8584 -1.5485 -2.9102
H 0.4130 0.4844 -2.9089
H -2.7254 0.6243 -1.3628
H -2.4680 0.8919 0.3994
H -3.1098 2.2085 -0.6265

Harmonic vibrations (cm^-1): 60, 87, 104, 153, 170, 213, 239, 255, 274, 290, 303, 341, 427, 446, 466, 496, 539, 557, 668, 724, 732, 752, 764, 794, 883, 972, 975, 981, 982, 989, 1006, 1062, 1070, 1130, 1158, 1185, 1189, 1280, 1313, 1349, 1358, 1374, 1457, 1466, 1468, 1477, 1482, 1500, 1607, 1628, 3047, 3057, 3140, 3147, 3163, 3175, 3190, 3206, 3217, 3225
Zero-point energy: 4.573 eV
Entropy at 298.15 K (vibrations below 60 cm^-1 counted as 60): 451.9 J/(mol K)
Rotational constants (GHz): 0.967, 0.719, 0.458